**Proton affinities (computed, isolated molecules, 298.15 K, ±0.5 kcal/mol)**

C=CCOC(=O)COO:

ion formed: atom | proton affinity (kcal/mol)
C=CCOC(=[OH+])COO: O | 200.7
C=CC[OH+]C(=O)COO: O | 184.7

C=CCOC(=O)CS:

C=CCOC(=[OH+])CS: O | 196.9
C=CC[OH+]C(=O)CS: O | 184.1

C=CCOC(=O)CSC:

C=CCOC(=[OH+])CSC: O | 205.1
C=CCOC(=O)C[SH+]C: S | 201.9
C=CC[OH+]C(=O)CSC: O | 188.0

CC#CCC(=O)OC:

CC#CCC(=[OH+])OC: O | 203.8
CC#CCC(=O)[OH+]C: O | 183.7

CC(=O)CC(=O)OCO:

CC(=O)CC(=[OH+])OCO: O | 206.9
CC(=[OH+])CC(=O)OCO: O | 206.3

CC(=O)CC(=O)OCS:

CC(=O)CC(=[OH+])OCS: O | 207.5
CC(=[OH+])CC(=O)OCS: O | 207.3
CC(=O)CC(=O)OC[SH2+]: S | 194.5

CC(=O)COC(=O)CN:

CC(=O)COC(=O)C[NH3+]: N | 221.3
CC(=O)COC(=[OH+])CN: O | 211.4

CC(=O)COC(=O)CS:

CC(=O)COC(=[OH+])CS: O | 202.6
CC(=O)COC(=O)C[SH2+]: S | 193.0